Bonds broken and formed (computed, isolated molecules, 298.15 K, bond dissociation enthalpies in kcal/mol, ±0.5 kcal/mol):

NC(Br)C(=O)NCF + O -> NC(O)C(=O)NCF + Br; broken C-Br in NC(Br)C(=O)NCF 53.4, O-H in O 118.6; formed C-O in NC(O)C(=O)NCF 84.6, Br-H in Br 87.2; ΔH 172.0 - 171.8 = 0.2 kcal/mol

NC(Br)C(=O)NCO + CCl -> COCNC(=O)C(N)Br + Cl; broken O-H in NC(Br)C(=O)NCO 107.4, C-Cl in CCl 83.6; formed O-C in COCNC(=O)C(N)Br 85.6, H-Cl in Cl 103.0; ΔH 191.0 - 188.6 = 2.4 kcal/mol